Reaction energies (calculated, gas phase, 298.15 K, machine-learned potential, ±0.7 kcal/mol)

| reaction | ΔH (kcal/mol) |
| --- | --- |
| O=C(F)CCO + ClCl = O=C(F)CC(O)Cl + Cl | -31.9 |
| O=C(F)CCO = C=CC(=O)F + O | 10.3 |
| CC(=O)OCCOS(C)(=O)=O + C = CCOS(C)(=O)=O + COC(C)=O | 4.3 |
| CC(=O)OCCOS(C)(=O)=O + ClCl = CC(=O)OCCOS(=O)(=O)CCl + Cl | -20.9 |
| CC(=O)N(C(C)=O)c1c[nH]nc1NN + ClCl = CC(=O)N(C(=O)CCl)c1c[nH]nc1NN + Cl | -23.5 |
| CC(=O)N(C(C)=O)c1c[nH]nc1NN + ClCl = CC(=O)N(C(C)=O)c1c(NN)n[nH]c1Cl + Cl | -27.4 |
| CS(=O)C(=C[Si](C)(C)C)C1CC1 + [H][H] = CC(C)C(=C[Si](C)(C)C)S(C)=O | -36.1 |
| CS(=O)C(=C[Si](C)(C)C)C1CC1 + O = CS(=O)C(C1CC1)C(O)[Si](C)(C)C | -6.5 |